Conformers, computed (isolated molecules, atoms numbered as in the SMILES, hydrogens last, ±0.1 kcal/mol)

C=CCC(=O)[C@@H](O)Br:

{"conformer": "1", "shape": "C1-C2-C3-C4 112°; C2-C3-C4-O5 93°; C3-C4-C6-O7 162°; C4-C6-O7-H15 23°; hydrogen bond O7-H···O5 2.06 Å", "energy_above_the_lowest_kcal_per_mol": 0.00}
{"conformer": "2", "shape": "C1-C2-C3-C4 -124°; C2-C3-C4-O5 -42°; C3-C4-C6-O7 166°; C4-C6-O7-H15 21°; hydrogen bond O7-H···O5 2.05 Å", "energy_above_the_lowest_kcal_per_mol": 0.42}
{"conformer": "3", "shape": "C1-C2-C3-C4 126°; C2-C3-C4-O5 -6°; C3-C4-C6-O7 163°; C4-C6-O7-H15 23°; hydrogen bond O7-H···O5 2.04 Å", "energy_above_the_lowest_kcal_per_mol": 0.57}
{"conformer": "4", "shape": "C1-C2-C3-C4 -13°; C2-C3-C4-O5 98°; C3-C4-C6-O7 162°; C4-C6-O7-H15 24°; hydrogen bond O7-H···O5 2.05 Å", "energy_above_the_lowest_kcal_per_mol": 0.70}

CC#CCOCOCC(F)F:

{"conformer": "1", "shape": "C3-C4-O5-C6 177°; C4-O5-C6-O7 -68°; O5-C6-O7-C8 -69°; C6-O7-C8-C9 83°; O7-C8-C9-F10 57°", "energy_above_the_lowest_kcal_per_mol": 0.00}
{"conformer": "2", "shape": "C3-C4-O5-C6 -92°; C4-O5-C6-O7 61°; O5-C6-O7-C8 66°; C6-O7-C8-C9 100°; O7-C8-C9-F10 -68°", "energy_above_the_lowest_kcal_per_mol": 0.25}
{"conformer": "3", "shape": "C3-C4-O5-C6 -176°; C4-O5-C6-O7 -66°; O5-C6-O7-C8 -65°; C6-O7-C8-C9 174°; O7-C8-C9-F10 -70°", "energy_above_the_lowest_kcal_per_mol": 0.37}
{"conformer": "4", "shape": "C3-C4-O5-C6 177°; C4-O5-C6-O7 -68°; O5-C6-O7-C8 -64°; C6-O7-C8-C9 -176°; O7-C8-C9-F10 -173°", "energy_above_the_lowest_kcal_per_mol": 0.54}
{"conformer": "5", "shape": "C3-C4-O5-C6 177°; C4-O5-C6-O7 66°; O5-C6-O7-C8 69°; C6-O7-C8-C9 98°; O7-C8-C9-F10 -68°", "energy_above_the_lowest_kcal_per_mol": 0.54}

c1csc([C@@H]2CS2)c1:

{"conformer": "1", "shape": "S3-C4-C5-C6 -110°", "energy_above_the_lowest_kcal_per_mol": 0.00}
{"conformer": "2", "shape": "S3-C4-C5-C6 163°", "energy_above_the_lowest_kcal_per_mol": 0.47}

CSC[C@@H](C=O)OC(F)(F)F:

{"conformer": "1", "shape": "C1-S2-C3-C4 83°; S2-C3-C4-C5 169°; C3-C4-C5-O6 -61°; C3-C4-O7-C8 148°; C4-O7-C8-F9 -65°", "energy_above_the_lowest_kcal_per_mol": 0.00}
{"conformer": "2", "shape": "C1-S2-C3-C4 -69°; S2-C3-C4-C5 174°; C3-C4-C5-O6 -64°; C3-C4-O7-C8 144°; C4-O7-C8-F9 177°", "energy_above_the_lowest_kcal_per_mol": 0.01}
{"conformer": "3", "shape": "C1-S2-C3-C4 108°; S2-C3-C4-C5 -55°; C3-C4-C5-O6 -57°; C3-C4-O7-C8 145°; C4-O7-C8-F9 55°", "energy_above_the_lowest_kcal_per_mol": 0.41}
{"conformer": "4", "shape": "C1-S2-C3-C4 -173°; S2-C3-C4-C5 170°; C3-C4-C5-O6 -50°; C3-C4-O7-C8 141°; C4-O7-C8-F9 56°", "energy_above_the_lowest_kcal_per_mol": 1.06}
{"conformer": "5", "shape": "C1-S2-C3-C4 -66°; S2-C3-C4-C5 -45°; C3-C4-C5-O6 127°; C3-C4-O7-C8 137°; C4-O7-C8-F9 -66°", "energy_above_the_lowest_kcal_per_mol": 1.44}

COC(=O)c1nncs1:

{"conformer": "1", "shape": "C1-O2-C3-O4 -1°; O2-C3-C5-N6 0°", "energy_above_the_lowest_kcal_per_mol": 0.00}
{"conformer": "2", "shape": "C1-O2-C3-O4 0°; O2-C3-C5-N6 -180°", "energy_above_the_lowest_kcal_per_mol": 1.07}
{"conformer": "3", "shape": "C1-O2-C3-O4 -179°; O2-C3-C5-N6 0°", "energy_above_the_lowest_kcal_per_mol": 6.30}

C[P@@](C[Si](C)(C)C)c1conn1:

{"conformer": "1", "shape": "C1-P2-C3-Si4 177°; P2-C3-Si4-C5 61°; C1-P2-C8-C9 121°", "energy_above_the_lowest_kcal_per_mol": 0.00}
{"conformer": "2", "shape": "C1-P2-C3-Si4 179°; P2-C3-Si4-C5 -55°; C1-P2-C8-C9 120°", "energy_above_the_lowest_kcal_per_mol": 0.02}
{"conformer": "3", "shape": "C1-P2-C3-Si4 -89°; P2-C3-Si4-C5 -68°; C1-P2-C8-C9 129°", "energy_above_the_lowest_kcal_per_mol": 0.84}
{"conformer": "4", "shape": "C1-P2-C3-Si4 178°; P2-C3-Si4-C5 -59°; C1-P2-C8-C9 -42°", "energy_above_the_lowest_kcal_per_mol": 2.68}
{"conformer": "5", "shape": "C1-P2-C3-Si4 37°; P2-C3-Si4-C5 -77°; C1-P2-C8-C9 25°", "energy_above_the_lowest_kcal_per_mol": 3.21}